Enthalpies of isomers, calculated (isolated molecules, 298.15 K)

C14H20ClN5O2 (±0.9 kcal/mol):

isomer: ΔH relative to the lowest isomer listed (kcal/mol)
OCCc1ncnc(C(=C/Cl)/N=N/[C@@H]2CCCCCOC2)n1: 60.1
N#C[C@@H]1CC[C@]2(Cl)CCCC[C@@H]2N(C(O)(O)c2nc[nH]n2)C1: 3.5
NC(=O)N(O)[C@@H]1CCCCc2nc3c(nc21)N[C@@H](Cl)CCC3: 0.0

C9H12O (±0.2 kcal/mol):

C/C=C/C=C/C=C\[C@@H]1CO1: 1.5
C/C=C/C=C/C=C/[C@@H]1CO1: 0.0
C\C=C/C=C/C=C/[C@@H]1CO1: 1.2
C/C=C/C=C\C=C/[C@@H]1CO1: 3.1

C11H12F2 (±0.2 kcal/mol):

CCc1cccc(/C=C\C(F)F)c1: 1.8
CCc1cccc(/C=C/C(F)F)c1: 0.0